Enthalpies of isomers, calculated (gas phase, 298.15 K, ±1.1 kJ/mol):

C14H15NO:

isomer	relative enthalpy (kJ/mol)
C=C/C=C(\CC=C)C(=O)c1ccc(N)cc1	0.0
C=C/C=C(/CC=C)C(=O)c1ccc(N)cc1	2.9

C15H25F3:

isomer	relative enthalpy (kJ/mol)
CC[C@@H]1C[C@H](C)C[C@@H]2[C@H]1[C@@H](C)CC[C@@H]2C(F)(F)F	0.0
CC[C@@H]1C[C@@H](C)C[C@H]2[C@@H]1[C@@H](C)CC[C@H]2C(F)(F)F	11.2
CC[C@@H]1C[C@@H](C)C[C@H]2[C@H]1[C@@H](C)CC[C@H]2C(F)(F)F	11.7
CC[C@@H]1C[C@@H](C)C[C@H]2[C@@H]1[C@H](C)CC[C@@H]2C(F)(F)F	19.8

C8H9N:

isomer	relative enthalpy (kJ/mol)
C#CCC[C@@H](C#N)C=C	0.0
C#C[C@@H](C#N)CC(=C)C	5.9
C#C[C@@H](C#N)CC1CC1	39.6
C#CC/C(C#CC)=N/C	123.9
C#CCC/N=C\C#CC	133.7

C17H13N5O:

isomer	relative enthalpy (kJ/mol)
CC(=O)c1cc(/C=N/c2cc(C#N)cn2C)c2cncnc2c1	0.0
CC(=O)c1cc(/C=N\c2cc(C#N)cn2C)c2cncnc2c1	21.3

C12H13NO3:

isomer	relative enthalpy (kJ/mol)
CC(=O)CCOC(=O)/C=C/c1ccncc1	0.0
CC(=O)CCOC(=O)/C=C\c1ccncc1	11.3

C11H20S:

isomer	relative enthalpy (kJ/mol)
C1CC[C@@H]2CCSCCC[C@@H]2C1	0.0
C1CC[C@@H]2CCSCCC[C@H]2C1	5.6

C10H16O:

isomer	relative enthalpy (kJ/mol)
C#CC[C@@H]1CC[C@H](CCO)C1	0.0
C#CC[C@@H]1CC[C@@H](CCO)C1	1.0

C8H15NO2:

isomer	relative enthalpy (kJ/mol)
CO/C(CC1CCC1)=N/CO	0.0
CO/C(CC1CCC1)=N\CO	18.3